A distorted molecule, computed positions (Å) and forces (eV/Å, ±0.009). Atoms in the order of the SMILES, hydrogens last

C=Cc1ccc(-c2ccc(OC)cc2)cc1

Energy above the relaxed shape: 0.611 eV

30
positions, forces
C 4.177 -3.022 -2.932 -2.264 1.307 2.370
C 3.642 -1.757 -2.967 1.167 -2.443 -0.418
C 2.619 -1.231 -2.131 -2.206 1.663 1.670
C 2.179 0.135 -2.305 0.268 -2.311 0.535
C 1.197 0.685 -1.512 -0.377 0.235 -0.135
C 0.607 -0.081 -0.488 -1.144 2.138 0.524
C -0.441 0.526 0.405 0.440 0.536 -0.848
C -0.415 1.880 0.747 0.572 0.848 0.055
C -1.420 2.443 1.547 2.460 2.099 -0.807
C -2.419 1.676 2.017 -1.711 0.611 1.084
O -3.344 2.312 2.803 0.928 0.686 -0.600
C -4.412 1.584 3.257 -0.521 -1.707 0.855
C -2.481 0.367 1.663 -2.086 -2.148 0.496
C -1.544 -0.188 0.848 1.269 -1.888 -0.869
C 1.003 -1.364 -0.280 0.233 -1.474 0.213
C 1.961 -1.942 -1.095 1.254 -0.281 -0.519
H 3.860 -3.746 -2.126 0.458 0.800 -1.182
H 4.937 -3.282 -3.586 1.209 -0.578 -1.090
H 3.997 -1.104 -3.732 0.255 0.446 -0.443
H 2.612 0.645 -3.115 0.398 0.911 -0.810
H 0.822 1.693 -1.747 0.243 -0.533 0.320
H 0.428 2.527 0.416 -0.765 -0.601 0.277
H -1.354 3.522 1.816 -0.182 -1.043 -0.209
H -5.007 2.201 3.891 -0.380 0.696 0.197
H -5.041 1.148 2.484 0.002 0.178 -0.345
H -4.091 0.749 3.898 0.088 0.018 -0.137
H -3.321 -0.287 1.979 0.663 0.686 -0.148
H -1.588 -1.255 0.539 -0.312 0.871 0.383
H 0.558 -1.949 0.533 0.251 0.246 -0.349
H 2.303 -2.948 -0.873 -0.212 0.030 -0.070

Bond to hydrogen, length, relaxed length, force on H away from its neighbour:
C1–H17 1.129 1.081 -1.486
C1–H18 1.036 1.078 1.720
C2–H19 1.067 1.084 0.676
C4–H20 1.051 1.081 1.231
C5–H21 1.101 1.082 -0.639
C8–H22 1.113 1.080 -1.011
C9–H23 1.114 1.081 -1.071
C12–H24 1.066 1.084 0.732
C12–H25 1.088 1.092 0.173
C12–H26 1.101 1.092 -0.068
C13–H27 1.110 1.078 -0.948
C14–H28 1.112 1.081 -0.930
C15–H29 1.096 1.082 -0.492
C16–H30 1.085 1.081 -0.109